# Calculated conformers of COCCO/C=C/Cc1ccccc1 (gas phase, atoms numbered as in the SMILES, hydrogens last, ±0.1 kcal/mol)

| conformer | shape | energy above the lowest (kcal/mol) |
| --- | --- | --- |
| 1 | C1-O2-C3-C4 -179°; O2-C3-C4-O5 -179°; C3-C4-O5-C6 -179°; C4-O5-C6-C7 0°; C6-C7-C8-C9 -118° | 0.00 |
| 2 | C1-O2-C3-C4 -180°; O2-C3-C4-O5 -180°; C3-C4-O5-C6 179°; C4-O5-C6-C7 0°; C6-C7-C8-C9 -120° | 0.17 |
| 3 | C1-O2-C3-C4 86°; O2-C3-C4-O5 -74°; C3-C4-O5-C6 179°; C4-O5-C6-C7 0°; C6-C7-C8-C9 -119° | 0.62 |
| 4 | C1-O2-C3-C4 -177°; O2-C3-C4-O5 75°; C3-C4-O5-C6 -180°; C4-O5-C6-C7 2°; C6-C7-C8-C9 4° | 0.71 |
| 5 | C1-O2-C3-C4 -75°; O2-C3-C4-O5 81°; C3-C4-O5-C6 -180°; C4-O5-C6-C7 1°; C6-C7-C8-C9 1° | 1.01 |